Reaction enthalpies from bond strengths (calculated, isolated molecules, 298.15 K, bond dissociation enthalpies in kJ/mol, ±1.9 kJ/mol)

C=CC=CCO + C -> C=CC=CC + CO: ΔH 19.9 kJ/mol
  broken: C-C in C=CC=CCO 412.2, C-H in C 438.0
  formed: C-C in C=CC=CC 428.7, C-H in CO 401.6

C=CCC1C2CC12 + S -> C=CCS + C1C2CC12: ΔH 24.7 kJ/mol
  broken: C-C in C=CCC1C2CC12 317.9, S-H in S 380.5
  formed: C-S in C=CCS 252.7, C-H in C1C2CC12 421.0

Cc1cnnnc1O + Br -> CBr + Oc1ccnnn1: ΔH 41.0 kJ/mol
  broken: C-C in Cc1cnnnc1O 442.9, Br-H in Br 364.7
  formed: C-Br in CBr 293.5, C-H in Oc1ccnnn1 473.1